Deprotonation enthalpies (computed, gas phase, 298.15 K, machine-learned potential, ±2 kJ/mol)

**COC(=O)COC(=S)CS(C)=O**

ion formed                 atom  deprotonation enthalpy (kJ/mol)
COC(=O)COC(=S)[CH-]S(C)=O  C     1399
COC(=O)[CH-]OC(=S)CS(C)=O  C     1475

**C=C(COC=C[N+](=O)[O-])C(N)=O**

ion formed                        atom  deprotonation enthalpy (kJ/mol)
C=C(COC=C[N+](=O)[O-])C([NH-])=O  N     1440

**CC(=O)C(CO)Cc1cccs1**

ion formed                atom  deprotonation enthalpy (kJ/mol)
[CH2-]C(=O)C(CO)Cc1cccs1  C     1473
CC(=O)[C-](CO)Cc1cccs1    C     1486
CC(=O)C(C[O-])Cc1cccs1    O     1515

**CN(C)c1ccc(S)cn1**

ion formed           atom  deprotonation enthalpy (kJ/mol)
CN(C)c1ccc([S-])cn1  S     1420

**CSC1CCN(S)C(=O)C1**

ion formed            atom  deprotonation enthalpy (kJ/mol)
CSC1CCN([S-])C(=O)C1  S     1422